**Electron affinities of radicals, computed (gas phase, 298.15 K, from a machine-learned potential, ±2 kJ/mol)**

radical: anion; electron affinity (kJ/mol)
[O]Cc1ccc(F)cn1: [O-]Cc1ccc(F)cn1; 223
O=C([CH]Br)CC1CC1: O=C([CH-]Br)CC1CC1; 212
O=C([CH]C1CC1)CBr: O=C([CH-]C1CC1)CBr; 194
N#C[CH]C=CCC(=O)O: N#C[CH-]C=CCC(=O)O; 213
N#CCC=C[CH]C(=O)O: N#CCC=C[CH-]C(=O)O; 215
N#CCC=CCC([O])=O: N#CCC=CCC(=O)[O-]; 371
[O]Cc1ccncn1: [O-]Cc1ccncn1; 237